Electron affinities of radicals (calculated, gas phase, 298.15 K, ±0.5 kcal/mol)

radical: anion | electron affinity (kcal/mol)
CC(C)COC(=O)[C](N)O: CC(C)COC(=O)[C-](N)O | 20.2
CC(C)COC(=O)C([NH])O: CC(C)COC(=O)C([NH-])O | 41.8
CC(C)COC(=O)C(N)[O]: CC(C)COC(=O)C(N)[O-] | 59.5